Relaxed molecules, calculated positions (Å). Atoms in the order of the SMILES, hydrogens last

FCC=C=CCc1ccc(C(F)(F)F)cc1

Bonds of each atom but hydrogen, with their lengths:
F1: C2 1.391
C2: F1 1.391, C3 1.494, H17 1.088, H18 1.090
C3: C2 1.494, C4 1.309, H19 1.082
C4: C3 1.309, C5 1.307
C5: C4 1.307, C6 1.514, H20 1.085
C6: C5 1.514, C7 1.502, H21 1.091, H22 1.093
C7: C6 1.502, C8 1.395, C16 1.391
C8: C7 1.395, C9 1.387, H23 1.082
C9: C8 1.387, C10 1.392, H24 1.080
C10: C9 1.392, C11 1.498, C15 1.388
C11: C10 1.498, F12 1.343, F13 1.340, F14 1.336
F12: C11 1.343
F13: C11 1.340
F14: C11 1.336
C15: C10 1.388, C16 1.390, H25 1.080
C16: C7 1.391, C15 1.390, H26 1.082

Angles: F1–C2–C3 110°, C2–C3–C4 122°, C3–C4–C5 177°, C4–C5–C6 124°, C5–C6–C7 113°, C6–C7–C8 120°, C6–C7–C16 121°, C8–C7–C16 119°, C7–C8–C9 121°, C8–C9–C10 120°, C9–C10–C11 119°, C9–C10–C15 120°, C11–C10–C15 121°, C10–C11–F12 112°, C10–C11–F13 112°, C10–C11–F14 112°, F12–C11–F13 107°, F12–C11–F14 107°, F13–C11–F14 107°, C10–C15–C16 120°, C7–C16–C15 121°

atom x y z
F1 -2.819 -2.930 2.125
C2 -2.141 -1.997 1.348
C3 -1.011 -1.408 2.128
C4 -0.907 -0.121 2.342
C5 -0.798 1.172 2.495
C6 -0.104 2.083 1.505
C7 0.346 1.355 0.271
C8 -0.545 1.140 -0.781
C9 -0.163 0.411 -1.897
C10 1.125 -0.113 -1.968
C11 1.538 -0.869 -3.194
F12 1.841 -0.044 -4.209
F13 0.559 -1.671 -3.634
F14 2.612 -1.634 -2.980
C15 2.025 0.096 -0.932
C16 1.630 0.827 0.182
H17 -2.849 -1.227 1.047
H18 -1.772 -2.524 0.468
H19 -0.254 -2.087 2.499
H20 -1.219 1.636 3.381
H21 0.751 2.551 1.996
H22 -0.790 2.889 1.233
H23 -1.548 1.542 -0.721
H24 -0.857 0.246 -2.708
H25 3.023 -0.312 -0.992
H26 2.327 0.983 0.995

COC(=O)CC[C@H](Br)C=O

Bonds of each atom but hydrogen, with their lengths:
C1: O2 1.434, H11 1.086, H12 1.087, H13 1.084
O2: C1 1.434, C3 1.336
C3: O2 1.336, O4 1.206, C5 1.508
O4: C3 1.206
C5: C3 1.508, C6 1.525, H14 1.090, H15 1.090
C6: C5 1.525, C7 1.522, H16 1.088, H17 1.090
C7: C6 1.522, Br8 1.951, C9 1.513, H18 1.086
Br8: C7 1.951
C9: C7 1.513, O10 1.204, H19 1.100
O10: C9 1.204

Angles: C1–O2–C3 114°, O2–C3–O4 124°, O2–C3–C5 111°, O4–C3–C5 125°, C3–C5–C6 113°, C5–C6–C7 112°, C6–C7–Br8 110°, C6–C7–C9 114°, Br8–C7–C9 106°, C7–C9–O10 122°

C7 [C@H]: H18, Br8, C9 anticlockwise seen from C6

atom x y z
C1 -2.383 -0.105 2.085
O2 -2.051 -0.028 0.692
C3 -0.834 -0.487 0.388
O4 -0.065 -0.940 1.199
C5 -0.566 -0.391 -1.093
C6 0.903 -0.604 -1.443
C7 1.736 0.639 -1.166
Br8 3.568 0.354 -1.772
C9 1.837 1.000 0.300
O10 1.338 2.002 0.744
H11 -2.356 -1.137 2.421
H12 -1.680 0.482 2.670
H13 -3.385 0.300 2.167
H14 -0.937 0.568 -1.455
H15 -1.176 -1.158 -1.571
H16 1.300 -1.446 -0.879
H17 0.993 -0.840 -2.503
H18 1.367 1.502 -1.713
H19 2.392 0.288 0.928

CC(=O)NCC(=S)OCC(F)(F)F

Bonds of each atom but hydrogen, with their lengths:
C1: C2 1.506, H14 1.090, H15 1.088, H16 1.084
C2: C1 1.506, O3 1.215, N4 1.375
O3: C2 1.215
N4: C2 1.375, C5 1.431, H17 1.005
C5: N4 1.431, C6 1.515, H18 1.089, H19 1.089
C6: C5 1.515, S7 1.622, O8 1.336
S7: C6 1.622
O8: C6 1.336, C9 1.418
C9: O8 1.418, C10 1.508, H20 1.089, H21 1.089
C10: C9 1.508, F11 1.336, F12 1.330, F13 1.333
F11: C10 1.336
F12: C10 1.330
F13: C10 1.333

Angles: C1–C2–O3 123°, C1–C2–N4 115°, O3–C2–N4 122°, C2–N4–C5 119°, N4–C5–C6 114°, C5–C6–S7 126°, C5–C6–O8 108°, S7–C6–O8 126°, C6–O8–C9 118°, O8–C9–C10 106°, C9–C10–F11 109°, C9–C10–F12 112°, C9–C10–F13 112°, F11–C10–F12 108°, F11–C10–F13 108°, F12–C10–F13 108°

atom x y z
C1 1.821 3.220 -1.527
C2 1.794 1.855 -0.892
O3 2.362 0.890 -1.363
N4 1.075 1.776 0.277
C5 0.738 0.487 0.799
C6 -0.516 -0.119 0.204
S7 -1.533 0.608 -0.830
O8 -0.654 -1.354 0.695
C9 -1.783 -2.103 0.277
C10 -1.729 -3.411 1.026
F11 -2.777 -4.158 0.667
F12 -0.622 -4.098 0.758
F13 -1.788 -3.229 2.345
H14 0.962 3.306 -2.192
H15 1.768 4.017 -0.788
H16 2.726 3.316 -2.116
H17 0.439 2.531 0.467
H18 1.563 -0.192 0.590
H19 0.605 0.532 1.879
H20 -2.708 -1.583 0.520
H21 -1.745 -2.294 -0.794